Electron affinities of radicals (calculated, gas phase, 298.15 K, machine-learned potential, ±2 kJ/mol)

radical: anion | electron affinity (kJ/mol)
- COC(=O)[C](C)CSC: COC(=O)[C-](C)CSC | 168.8
- COC(=O)[CH]C(C)C=O: COC(=O)[CH-]C(C)C=O | 209.1
- COC(=O)C[C](C)C=O: COC(=O)C[C-](C)C=O | 188.3
- COC(=O)[CH]C(C)OC: COC(=O)[CH-]C(C)OC | 188.8
- COC(=O)[CH]C(C)S: COC(=O)[CH-]C(C)S | 187.6
- COC(=O)CC(C)[S]: COC(=O)CC(C)[S-] | 221.1